# Calculated proton affinities (gas phase, 298.15 K, ±2 kJ/mol)

## OC#CCC1CCC1

{"ion_formed": "[OH2+]C#CCC1CCC1", "atom": "O", "proton_affinity_kj_per_mol": 663.9}

## CCN1CC(SC)CC1=O

{"ion_formed": "CCN1CC(SC)CC1=[OH+]", "atom": "O", "proton_affinity_kj_per_mol": 917.8}
{"ion_formed": "CCN1CC([SH+]C)CC1=O", "atom": "S", "proton_affinity_kj_per_mol": 831.3}